Deprotonation enthalpies (computed, gas phase, 298.15 K, from a machine-learned potential, ±0.02 eV):

CCCC=CC(=O)CO

ion formed	atom	deprotonation enthalpy (eV)
CCCC=CC(=O)[CH-]O	C	15.427
CCCC=CC(=O)C[O-]	O	15.987

CSC1CC(S)OC1=O

ion formed	atom	deprotonation enthalpy (eV)
CSC1CC([S-])OC1=O	S	14.512
CS[C-]1CC(S)OC1=O	C	15.254